Computed bond lengths and angles (isolated molecules, atoms numbered as in the SMILES, hydrogens last)

**CO[C@@H]1C[C@H]([N+](=O)[O-])C(=O)O1**

bond,length (Å)
C1-O2,1.423
O2-C3,1.378
C3-C4,1.521
C4-C5,1.516
C5-N6,1.507
N6=O7,1.216
N6-O8,1.219
C5-C9,1.526
C9=O10,1.189
C9-O11,1.357
O11-C3,1.441

angle,value (degrees)
C1-O2-C3,113.4
O2-C3-C4,108.0
O2-C3-O11,111.2
C4-C3-O11,105.1
C3-C4-C5,101.8
C4-C5-N6,110.9
C4-C5-C9,103.3
N6-C5-C9,110.0
C5-N6-O7,118.4
C5-N6-O8,115.4
O7-N6-O8,126.2
C5-C9-O10,127.6
C5-C9-O11,108.5
O10-C9-O11,123.7

**COC(=O)c1nc(C#Cc2nccs2)no1**

bond,length (Å)
C1-O2,1.437
O2-C3,1.329
C3=O4,1.198
C3-C5,1.494
C5:N6,1.292
N6:C7,1.377
C7-C8,1.418
C8#C9,1.208
C9-C10,1.417
C10:N11,1.310
N11:C12,1.365
C12:C13,1.366
C13:S14,1.705
C7:N15,1.315
N15:O16,1.387
O16:C5,1.337
S14:C10,1.729

angle,value (degrees)
C1-O2-C3,114.0
O2-C3-O4,126.4
O2-C3-C5,110.7
O4-C3-C5,122.9
C3-C5-N6,126.3
C3-C5-O16,119.2
N6-C5-O16,114.5
C5-N6-C7,101.3
N6-C7-C8,123.7
N6-C7-N15,114.6
C8-C7-N15,121.7
C7-C8-C9,179.0
C8-C9-C10,177.3
C9-C10-N11,124.6

**OCc1ccc(F)cn1**

bond,length (Å)
O1-C2,1.401
C2-C3,1.510
C3:C4,1.396
C4:C5,1.383
C5:C6,1.385
C6-F7,1.339
C6:C8,1.379
C8:N9,1.337
N9:C3,1.329

angle,value (degrees)
O1-C2-C3,112.1
C2-C3-C4,121.4
C2-C3-N9,116.1
C4-C3-N9,122.5
C3-C4-C5,119.1
C4-C5-C6,117.3
C5-C6-F7,119.7
C5-C6-C8,120.8
F7-C6-C8,119.5
C6-C8-N9,121.4
C8-N9-C3,118.9

**CC(=O)Oc1cccc(CCC(=O)O)c1**

bond,length (Å)
C1-C2,1.497
C2=O3,1.202
C2-O4,1.358
O4-C5,1.396
C5:C6,1.384
C6:C7,1.391
C7:C8,1.390
C8:C9,1.394
C9-C10,1.505
C10-C11,1.543
C11-C12,1.506
C12=O13,1.206
C12-O14,1.339
C9:C15,1.394
C15:C5,1.383

angle,value (degrees)
C1-C2-O3,125.7
C1-C2-O4,110.2
O3-C2-O4,124.1
C2-O4-C5,117.1
O4-C5-C6,118.2
O4-C5-C15,119.9
C6-C5-C15,122.0
C5-C6-C7,118.4
C6-C7-C8,120.4
C7-C8-C9,120.7
C8-C9-C10,121.3
C8-C9-C15,118.9
C10-C9-C15,119.5
C9-C10-C11,111.1

**CP(C)[C@@H](O)/C=C/C(=O)B(O)O**

bond,length (Å)
C1-P2,1.837
P2-C3,1.834
P2-C4,1.874
C4-O5,1.415
C4-C6,1.489
C6=C7,1.340
C7-C8,1.466
C8=O9,1.232
C8-B10,1.615
B10-O11,1.349
B10-O12,1.359

angle,value (degrees)
C1-P2-C3,99.7
C1-P2-C4,100.0
C3-P2-C4,97.8
P2-C4-O5,108.9
P2-C4-C6,110.5
O5-C4-C6,114.3
C4-C6-C7,124.6
C6-C7-C8,122.7
C7-C8-O9,119.7
C7-C8-B10,126.2
O9-C8-B10,114.2
C8-B10-O11,115.4
C8-B10-O12,123.6
O11-B10-O12,121.0

**CP(C)[C@@H](O)/C=C\C(=O)B(O)O**

bond,length (Å)
C1-P2,1.837
P2-C3,1.840
P2-C4,1.882
C4-O5,1.425
C4-C6,1.487
C6=C7,1.345
C7-C8,1.470
C8=O9,1.233
C8-B10,1.605
B10-O11,1.354
B10-O12,1.350

angle,value (degrees)
C1-P2-C3,99.1
C1-P2-C4,98.9
C3-P2-C4,98.2
P2-C4-O5,114.8
P2-C4-C6,108.1
O5-C4-C6,106.3
C4-C6-C7,127.3
C6-C7-C8,125.1
C7-C8-O9,122.9
C7-C8-B10,120.9
O9-C8-B10,116.2
C8-B10-O11,120.3
C8-B10-O12,117.3
O11-B10-O12,122.4